## Calculated molecules in contact (gas phase, best geometry found, against the relaxed molecules far apart, machine-learned potential, ±0.4 kJ/mol)

| pair | energy gained on contact (kJ/mol) | closest contact |
| --- | --- | --- |
| O=C/C=C/S with bromomethane (CBr) | 13 | H···H 2.38 Å |
| urea (NC(N)=O) with sulfur dioxide (O=S=O) | 35 | H···O 2.11 Å |